Bond dissociation enthalpy by substituent (calculated, isolated molecules, 298.15 K, ±3 kJ/mol)

substituent: molecule | product | bond dissociation enthalpy (kJ/mol)
cyclopropyl: NC(C(=O)NCOc1ccccc1)C1CC1 | [NH]C(C(=O)NCOc1ccccc1)C1CC1 + [H] | 417
H: NCC(=O)NCOc1ccccc1 | [NH]CC(=O)NCOc1ccccc1 + [H] | 419
trimethylsilyl: C[Si](C)(C)C(N)C(=O)NCOc1ccccc1 | C[Si](C)(C)C([NH])C(=O)NCOc1ccccc1 + [H] | 395
2-hydroxyethyl: NC(CCO)C(=O)NCOc1ccccc1 | [NH]C(CCO)C(=O)NCOc1ccccc1 + [H] | 424
cyanomethyl: N#CCC(N)C(=O)NCOc1ccccc1 | N#CCC([NH])C(=O)NCOc1ccccc1 + [H] | 432
methoxycarbonyl: COC(=O)C(N)C(=O)NCOc1ccccc1 | COC(=O)C([NH])C(=O)NCOc1ccccc1 + [H] | 429
2-thienyl: NC(C(=O)NCOc1ccccc1)c1cccs1 | [NH]C(C(=O)NCOc1ccccc1)c1cccs1 + [H] | 429
carbamoyl: NC(=O)C(N)C(=O)NCOc1ccccc1 | [NH]C(C(N)=O)C(=O)NCOc1ccccc1 + [H] | 424

phenoxy: OCCCC(=S)OCOc1ccccc1 | [CH2]CCO + S=[C]OCOc1ccccc1 | 386
methyl: CCOC(=S)CCCO | CCO[C]=S + [CH2]CCO | 382
dimethylamino: CN(C)COC(=S)CCCO | CN(C)CO[C]=S + [CH2]CCO | 372
allyl: C=CCCOC(=S)CCCO | C=CCCO[C]=S + [CH2]CCO | 383
cyclobutyl: OCCCC(=S)OCC1CCC1 | [CH2]CCO + S=[C]OCC1CCC1 | 379
H: COC(=S)CCCO | CO[C]=S + [CH2]CCO | 381
trifluoromethoxy: OCCCC(=S)OCOC(F)(F)F | [CH2]CCO + FC(F)(F)OCO[C]=S | 385
fluoromethyl: OCCCC(=S)OCCF | [CH2]CCO + FCCO[C]=S | 383
isopropenyl: C=C(C)COC(=S)CCCO | C=C(C)CO[C]=S + [CH2]CCO | 380
tert-butyl: CC(C)(C)COC(=S)CCCO | CC(C)(C)CO[C]=S + [CH2]CCO | 380
dihydroxyboryl: OCCCC(=S)OCB(O)O | [CH2]CCO + OB(O)CO[C]=S | 387

mercapto: C=Cc1c[nH]c2cc(S)ccc12 | C=Cc1c[nH]c2cc(S)[c]cc12 + [H] | 473
acetamido: C=Cc1c[nH]c2cc(NC(C)=O)ccc12 | C=Cc1c[nH]c2cc(NC(C)=O)[c]cc12 + [H] | 474
methylthio: C=Cc1c[nH]c2cc(SC)ccc12 | C=Cc1c[nH]c2cc(SC)[c]cc12 + [H] | 470
methoxycarbonyl: C=Cc1c[nH]c2cc(C(=O)OC)ccc12 | C=Cc1c[nH]c2cc(C(=O)OC)[c]cc12 + [H] | 477
vinyl: C=Cc1ccc2c(C=C)c[nH]c2c1 | C=Cc1[c]cc2c(C=C)c[nH]c2c1 + [H] | 470
carboxy: C=Cc1c[nH]c2cc(C(=O)O)ccc12 | C=Cc1c[nH]c2cc(C(=O)O)[c]cc12 + [H] | 477
methylsulfonyl: C=Cc1c[nH]c2cc(S(C)(=O)=O)ccc12 | C=Cc1c[nH]c2cc(S(C)(=O)=O)[c]cc12 + [H] | 479
tert-butyl: C=Cc1c[nH]c2cc(C(C)(C)C)ccc12 | C=Cc1c[nH]c2cc(C(C)(C)C)[c]cc12 + [H] | 467
acetyl: C=Cc1c[nH]c2cc(C(C)=O)ccc12 | C=Cc1c[nH]c2cc(C(C)=O)[c]cc12 + [H] | 469
benzyl: C=Cc1c[nH]c2cc(Cc3ccccc3)ccc12 | C=Cc1c[nH]c2cc(Cc3ccccc3)[c]cc12 + [H] | 472
chloro: C=Cc1c[nH]c2cc(Cl)ccc12 | C=Cc1c[nH]c2cc(Cl)[c]cc12 + [H] | 480
cyano: C=Cc1c[nH]c2cc(C#N)ccc12 | C=Cc1c[nH]c2cc(C#N)[c]cc12 + [H] | 480